Proton affinities (computed, isolated molecules, 298.15 K, ±1.8 kJ/mol)

NCC(N)=S

ion formed	atom	proton affinity (kJ/mol)
NC(=S)C[NH3+]	N	912.6
NCC(N)=[SH+]	S	904.9

CC(O)CP(C)(C)=O

ion formed	atom	proton affinity (kJ/mol)
CC(O)CP(C)(C)=[OH+]	O	946.7